**Bond dissociation enthalpies (computed, isolated molecules, 298.15 K, machine-learned potential, ±0.02 eV)**

O=C1CC(CF)C(=O)N1

bond,radicals formed,bond dissociation enthalpy (eV)
C-C,O=C1[CH]CC(=O)N1 + [CH2]F,3.730
C-H,O=C1C[C](CF)C(=O)N1 + [H] (hydrogen atom),4.053
C-H,O=C1[CH]C(CF)C(=O)N1 + [H] (hydrogen atom),4.177
C-H,O=C1CC([CH]F)C(=O)N1 + [H] (hydrogen atom),4.368
C-F,[CH2]C1CC(=O)NC1=O + [F] (fluorine atom),4.896
N-H,O=C1CC(CF)C(=O)[N]1 + [H] (hydrogen atom),5.338

CSC1CSCCC1F

bond,radicals formed,bond dissociation enthalpy (eV)
C-S,C[S] + FC1[CH]CSCC1,3.107
C-S,[CH3] (methyl radical) + FC1CCSCC1[S],3.158
C-H,CS[C]1CSCCC1F + [H] (hydrogen atom),4.009
C-H,CSC1[CH]SCCC1F + [H] (hydrogen atom),4.025
C-H,[CH2]SC1CSCCC1F + [H] (hydrogen atom),4.062
C-H,CSC1CS[CH]CC1F + [H] (hydrogen atom),4.075
C-H,CSC1CSCC[C]1F + [H] (hydrogen atom),4.226
C-H,CSC1CSC[CH]C1F + [H] (hydrogen atom),4.303
C-F,CSC1[CH]CCSC1 + [F] (fluorine atom),4.948